Computed positions (Å) and forces (meV/Å, ±9), distorted molecules. Atoms in the order of the SMILES, hydrogens last

# CC#C[C@H](C=O)/C=C\C(C)C

Energy above the relaxed shape: 276 meV

atom x y z Fx Fy Fz
C1 3.937 2.936 -0.979 657 -41 -745
C2 2.718 2.213 -0.634 -972 -714 752
C3 1.707 1.624 -0.284 1746 831 -903
C4 0.532 0.875 0.099 -380 456 367
C5 0.277 1.169 1.584 -1578 -553 -99
O6 -0.818 1.434 2.045 846 21 -455
C7 0.699 -0.614 -0.094 11 473 543
C8 -0.320 -1.472 -0.064 658 -652 -1043
C9 -1.778 -1.163 -0.032 562 -1865 1786
C10 -2.340 -1.832 1.280 768 992 -359
C11 -2.485 -1.704 -1.232 -1184 516 -461
H12 3.728 3.585 -1.853 243 -171 580
H13 4.762 2.247 -1.286 -748 413 268
H14 4.322 3.536 -0.141 -307 -125 -315
H15 -0.322 1.247 -0.462 -193 -13 42
H16 1.124 0.992 2.234 594 105 337
H17 1.728 -0.931 -0.149 38 -307 -62
H18 -0.037 -2.526 -0.237 -379 432 276
H19 -1.940 -0.131 0.084 -161 1412 -52
H20 -2.206 -2.908 1.227 109 -84 173
H21 -3.393 -1.615 1.321 -511 12 228
H22 -1.839 -1.390 2.180 -434 -549 -771
H23 -2.375 -2.764 -1.353 77 -627 197
H24 -2.154 -1.266 -2.167 146 269 -83
H25 -3.562 -1.476 -1.123 396 -232 -199

Bond to hydrogen, length, relaxed length, force on H away from its neighbour:
C1–H12 1.108 1.089 -603
C1–H13 1.118 1.088 -880
C1–H14 1.100 1.088 -416
C4–H15 1.087 1.091 125
C5–H16 1.082 1.103 650
C7–H17 1.078 1.083 130
C8–H18 1.105 1.087 -552
C9–H19 1.051 1.090 1405
C10–H20 1.086 1.091 88
C10–H21 1.076 1.089 511
C10–H22 1.121 1.088 -1030
C11–H23 1.073 1.091 605
C11–H24 1.084 1.088 225
C11–H25 1.106 1.090 -453

# N#Cc1ccc([C@H](CN)c2ccccc2)cc1

Energy above the relaxed shape: 1389 meV

atom x y z Fx Fy Fz
N1 0.804 6.217 0.464 7 19 1
C2 0.653 5.072 0.550 -2 -6 -4
C3 0.460 3.655 0.654 18 -30 20
C4 -0.816 3.109 0.490 -22 -17 -3
C5 -0.992 1.740 0.590 1 17 -9
C6 0.084 0.888 0.857 -7 -2 -63
C7 -0.178 -0.601 0.926 -290 -250 15
C8 0.961 -1.399 1.561 -5 -17 -21
N9 0.519 -2.769 1.795 15 -3 -17
C10 -0.504 -1.157 -0.446 3914 2593 -759
C11 -1.475 -1.949 -0.798 -6788 -2286 9252
C12 -1.879 -2.542 -1.881 142 -1237 -4790
C13 -1.055 -2.257 -2.962 4 -292 -1011
C14 0.046 -1.422 -2.788 -15 -1 -29
C15 0.316 -0.876 -1.541 838 561 -94
C16 1.350 1.446 1.022 3 18 6
C17 1.543 2.820 0.922 -28 -14 -2
H18 -1.654 3.759 0.287 2 2 -1
H19 -1.978 1.317 0.453 1 -2 2
H20 -1.055 -0.756 1.560 -28 -26 -17
H21 1.848 -1.332 0.919 10 9 1
H22 1.214 -0.955 2.525 -17 1 -22
H23 1.250 -3.300 2.250 -4 10 -8
H24 0.333 -3.228 0.911 -12 -2 21
H25 -2.243 -2.223 0.213 2015 729 -2641
H26 -2.737 -3.187 -2.006 59 150 379
H27 -1.268 -2.679 -3.934 82 36 -87
H28 0.687 -1.191 -3.626 7 -1 -6
H29 1.164 -0.214 -1.417 91 33 -108
H30 2.203 0.817 1.233 -3 1 -3
H31 2.527 3.246 1.050 11 4 2

Bond to hydrogen, length, relaxed length, force on H away from its neighbour:
C4–H18 1.080 1.080 0
C5–H19 1.082 1.082 0
C7–H20 1.093 1.093 16
C8–H21 1.097 1.097 8
C8–H22 1.091 1.091 -23
N9–H23 1.012 1.012 -12
N9–H24 1.013 1.013 -15
C11–H25 1.299 1.082 -3401
C12–H26 1.081 1.081 -180
C13–H27 1.081 1.081 48
C14–H28 1.080 1.080 9
C15–H29 1.083 1.083 79
C16–H30 1.081 1.081 -4
C17–H31 1.080 1.080 12

# N/C=C/C=C\Cl

Energy above the relaxed shape: 643 meV

atom x y z Fx Fy Fz
N1 -0.672 1.600 -1.785 2 75 -54
C2 -0.651 0.984 -0.548 38 24 -201
C3 0.150 -0.037 -0.196 -875 274 1847
C4 0.086 -0.502 1.236 6726 -5157 -6549
C5 0.906 -1.574 1.604 -1842 1983 309
Cl6 2.013 -2.454 0.609 -358 392 47
H7 -1.543 2.023 -2.049 -22 1 -21
H8 -0.248 1.082 -2.536 -16 2 -2
H9 -1.312 1.432 0.185 13 7 -30
H10 0.810 -0.486 -0.927 43 -152 303
H11 -0.491 -0.089 1.873 -3863 2750 4298
H12 0.873 -1.922 2.622 156 -197 52

Bond to hydrogen, length, relaxed length, force on H away from its neighbour:
N1–H7 1.004 1.004 25
N1–H8 1.006 1.006 -6
C2–H9 1.084 1.084 -25
C3–H10 1.082 1.082 -115
C4–H11 0.954 1.084 6400
C5–H12 1.076 1.076 108